Geometry and vibrations of CC(=O)N[SiH2]Cc1ccco1, C7H11NO2Si (computed, gas phase, Å, at the energy minimum):

22
C7H11NO2Si
C 1.1932 -0.9431 -0.3807
C 0.3535 -1.2923 -1.5504
O 2.2109 -0.0593 -0.6033
H 2.4502 -0.5283 2.6218
H -2.3489 2.2377 1.3853
H -1.1734 1.1589 2.1423
H 0.4133 -1.9150 1.3927
C 1.1292 -1.2525 0.9396
H -1.8192 -0.2599 -2.9193
C 2.1849 -0.5221 1.5797
C -1.8769 0.4478 0.2754
C -2.0965 1.1943 1.5631
H 0.1444 1.1340 -2.8757
H -2.8862 0.7100 2.1270
H 3.6445 0.8465 0.5868
N -1.1926 1.0980 -0.7141
H 0.9732 -1.6396 -2.3803
C 2.8039 0.1787 0.6014
O -2.2492 -0.7017 0.1021
H -0.3232 -2.0966 -1.2692
Si -0.6734 0.1772 -2.1069
H -0.8617 2.0271 -0.5172

Harmonic vibrations (cm^-1): 27, 48, 63, 80, 97, 123, 146, 232, 316, 347, 380, 504, 525, 585, 607, 610, 634, 684, 712, 734, 741, 811, 819, 838, 873, 900, 908, 947, 966, 973, 1010, 1026, 1062, 1090, 1131, 1178, 1197, 1246, 1258, 1280, 1390, 1420, 1436, 1449, 1485, 1495, 1551, 1637, 1738, 2259, 2276, 3047, 3051, 3126, 3128, 3171, 3256, 3267, 3292, 3630
Zero-point energy: 447 kJ/mol
Entropy at 298.15 K (vibrations below 60 cm^-1 counted as 60): 459.6 J/(mol K)
Rotational constants (GHz): 1.358, 0.792, 0.622